# Bonds broken and formed, computed (gas phase, 298.15 K, bond dissociation enthalpies in kcal/mol, machine-learned potential, ±0.5 kcal/mol)

NC(C(=O)O)C(=O)NCC1CC1 + CCl → CC(=O)O + NC(Cl)C(=O)NCC1CC1: ΔH -0.6 kcal/mol
  broken: C-C in NC(C(=O)O)C(=O)NCC1CC1 79.5, C-Cl in CCl 83.6
  formed: C-C in CC(=O)O 93.8, C-Cl in NC(Cl)C(=O)NCC1CC1 69.9

N#CCCC(=O)O + C → CC(=O)CCC#N + O: ΔH 10.2 kcal/mol
  broken: C-O in N#CCCC(=O)O 110.1, C-H in C 104.7
  formed: C-C in CC(=O)CCC#N 86.0, O-H in O 118.6